# Heats of reaction (calculated, gas phase, 298.15 K, machine-learned potential, ±2 kJ/mol)

| reaction | type | heat of reaction (kJ/mol) |
| --- | --- | --- |
| O=P(O)(O)OC=C[SiH3] + Cl (hydrogen chloride) = O=P(O)(O)OCC([SiH3])Cl | addition of hydrogen chloride to the C=C bond | -43 |
| O=P(O)(O)OC=C[SiH3] + O (water) = O=P(O)(O)O (phosphoric acid) + OC=C[SiH3] | hydrolysis of the phosphate | -8 |
| O=P(O)(O)OC=C[SiH3] + Br (hydrogen bromide) = O=P(O)(O)OCC([SiH3])Br | addition of hydrogen bromide to the C=C bond | -55 |
| O=P(O)(O)OC=C[SiH3] + C=CC=C (1,3-butadiene) = O=P(O)(O)OC1CC=CCC1[SiH3] | Diels-Alder reaction with 1,3-butadiene | -161 |
| O=P(O)(O)OC=C[SiH3] + O (water) = O=P(O)(O)OCC(O)[SiH3] | addition of water to the C=C bond | -29 |
| O=P(O)(O)OC=C[SiH3] + BrBr (bromine) = O=P(O)(O)OC(Br)C([SiH3])Br | addition of bromine to the C=C bond | -103 |
| O=P(O)(O)OC=C[SiH3] + Cl (hydrogen chloride) = O=P(O)(O)OC(Cl)C[SiH3] | addition of hydrogen chloride to the C=C bond | -61 |
| O=P(O)(O)OC=C[SiH3] + [H][H] (hydrogen) = O=P(O)(O)OCC[SiH3] | hydrogenation of the C=C bond | -115 |